Conformers, computed (isolated molecules, atoms numbered as in the SMILES, hydrogens last, ±0.004 eV)

**N#CCC(=O)OC(=O)CCc1ccccc1**

{"conformer": "1", "shape": "C2-C3-C4-O5 -149°; C3-C4-O6-C7 46°; C4-O6-C7-O8 18°; O6-C7-C9-C10 -179°; C7-C9-C10-C11 -178°", "energy_above_the_lowest_ev": 0.000}
{"conformer": "2", "shape": "C2-C3-C4-O5 -16°; C3-C4-O6-C7 44°; C4-O6-C7-O8 18°; O6-C7-C9-C10 118°; C7-C9-C10-C11 -50°", "energy_above_the_lowest_ev": 0.005}
{"conformer": "3", "shape": "C2-C3-C4-O5 -3°; C3-C4-O6-C7 63°; C4-O6-C7-O8 12°; O6-C7-C9-C10 117°; C7-C9-C10-C11 -52°", "energy_above_the_lowest_ev": 0.005}
{"conformer": "4", "shape": "C2-C3-C4-O5 -145°; C3-C4-O6-C7 48°; C4-O6-C7-O8 12°; O6-C7-C9-C10 -52°; C7-C9-C10-C11 -59°", "energy_above_the_lowest_ev": 0.010}
{"conformer": "5", "shape": "C2-C3-C4-O5 148°; C3-C4-O6-C7 -180°; C4-O6-C7-O8 -38°; O6-C7-C9-C10 -84°; C7-C9-C10-C11 62°", "energy_above_the_lowest_ev": 0.016}

**N#CCC(=O)OC(=O)C[SiH3]**

{"conformer": "1", "shape": "C2-C3-C4-O5 148°; C3-C4-O6-C7 -47°; C4-O6-C7-O8 -17°; O6-C7-C9-Si10 173°", "energy_above_the_lowest_ev": 0.000}
{"conformer": "2", "shape": "C2-C3-C4-O5 7°; C3-C4-O6-C7 176°; C4-O6-C7-O8 152°; O6-C7-C9-Si10 94°", "energy_above_the_lowest_ev": 0.008}
{"conformer": "3", "shape": "C2-C3-C4-O5 17°; C3-C4-O6-C7 -36°; C4-O6-C7-O8 -7°; O6-C7-C9-Si10 85°", "energy_above_the_lowest_ev": 0.028}
{"conformer": "4", "shape": "C2-C3-C4-O5 7°; C3-C4-O6-C7 -154°; C4-O6-C7-O8 30°; O6-C7-C9-Si10 -74°", "energy_above_the_lowest_ev": 0.032}

**N#CCC(=O)OC(=O)Cc1ccc(F)cc1**

{"conformer": "1", "shape": "C2-C3-C4-O5 -148°; C3-C4-O6-C7 45°; C4-O6-C7-O8 19°; O6-C7-C9-C10 176°; C7-C9-C10-C11 101°", "energy_above_the_lowest_ev": 0.000}
{"conformer": "2", "shape": "C2-C3-C4-O5 1°; C3-C4-O6-C7 156°; C4-O6-C7-O8 141°; O6-C7-C9-C10 -37°; C7-C9-C10-C11 114°", "energy_above_the_lowest_ev": 0.016}
{"conformer": "3", "shape": "C2-C3-C4-O5 1°; C3-C4-O6-C7 -158°; C4-O6-C7-O8 -141°; O6-C7-C9-C10 39°; C7-C9-C10-C11 -114°", "energy_above_the_lowest_ev": 0.016}
{"conformer": "4", "shape": "C2-C3-C4-O5 131°; C3-C4-O6-C7 165°; C4-O6-C7-O8 137°; O6-C7-C9-C10 -38°; C7-C9-C10-C11 115°", "energy_above_the_lowest_ev": 0.017}
{"conformer": "5", "shape": "C2-C3-C4-O5 -142°; C3-C4-O6-C7 40°; C4-O6-C7-O8 11°; O6-C7-C9-C10 56°; C7-C9-C10-C11 -106°", "energy_above_the_lowest_ev": 0.018}

**N#CCCC(=O)OC(=O)CBr**

{"conformer": "1", "shape": "C2-C3-C4-C5 -180°; C3-C4-C5-O6 -2°; C4-C5-O7-C8 164°; C5-O7-C8-O9 144°; O7-C8-C10-Br11 -45°", "energy_above_the_lowest_ev": 0.000}
{"conformer": "2", "shape": "C2-C3-C4-C5 -70°; C3-C4-C5-O6 -12°; C4-C5-O7-C8 163°; C5-O7-C8-O9 145°; O7-C8-C10-Br11 -46°", "energy_above_the_lowest_ev": 0.023}
{"conformer": "3", "shape": "C2-C3-C4-C5 179°; C3-C4-C5-O6 2°; C4-C5-O7-C8 -161°; C5-O7-C8-O9 36°; O7-C8-C10-Br11 72°", "energy_above_the_lowest_ev": 0.035}
{"conformer": "4", "shape": "C2-C3-C4-C5 -178°; C3-C4-C5-O6 15°; C4-C5-O7-C8 -36°; C5-O7-C8-O9 -19°; O7-C8-C10-Br11 -78°", "energy_above_the_lowest_ev": 0.046}
{"conformer": "5", "shape": "C2-C3-C4-C5 -174°; C3-C4-C5-O6 53°; C4-C5-O7-C8 59°; C5-O7-C8-O9 11°; O7-C8-C10-Br11 77°", "energy_above_the_lowest_ev": 0.050}

**N#CCCC(=O)OC(=O)CC(F)(F)F**

{"conformer": "1", "shape": "C2-C3-C4-C5 179°; C3-C4-C5-O6 -2°; C4-C5-O7-C8 -172°; C5-O7-C8-O9 -130°; O7-C8-C10-C11 49°", "energy_above_the_lowest_ev": 0.000}
{"conformer": "2", "shape": "C2-C3-C4-C5 -178°; C3-C4-C5-O6 6°; C4-C5-O7-C8 75°; C5-O7-C8-O9 5°; O7-C8-C10-C11 64°", "energy_above_the_lowest_ev": 0.032}
{"conformer": "3", "shape": "C2-C3-C4-C5 -180°; C3-C4-C5-O6 3°; C4-C5-O7-C8 -157°; C5-O7-C8-O9 30°; O7-C8-C10-C11 76°", "energy_above_the_lowest_ev": 0.037}
{"conformer": "4", "shape": "C2-C3-C4-C5 66°; C3-C4-C5-O6 23°; C4-C5-O7-C8 175°; C5-O7-C8-O9 137°; O7-C8-C10-C11 -156°", "energy_above_the_lowest_ev": 0.050}
{"conformer": "5", "shape": "C2-C3-C4-C5 69°; C3-C4-C5-O6 19°; C4-C5-O7-C8 -47°; C5-O7-C8-O9 -12°; O7-C8-C10-C11 -93°", "energy_above_the_lowest_ev": 0.058}

**N#CCCC(=O)OC(=O)C[C@@H]1CO1**

{"conformer": "1", "shape": "C2-C3-C4-C5 -58°; C3-C4-C5-O6 113°; C4-C5-O7-C8 162°; C5-O7-C8-O9 127°; O7-C8-C10-C11 -81°", "energy_above_the_lowest_ev": 0.000}
{"conformer": "2", "shape": "C2-C3-C4-C5 -65°; C3-C4-C5-O6 -20°; C4-C5-O7-C8 -171°; C5-O7-C8-O9 -130°; O7-C8-C10-C11 31°", "energy_above_the_lowest_ev": 0.036}
{"conformer": "3", "shape": "C2-C3-C4-C5 67°; C3-C4-C5-O6 19°; C4-C5-O7-C8 171°; C5-O7-C8-O9 138°; O7-C8-C10-C11 -146°", "energy_above_the_lowest_ev": 0.062}
{"conformer": "4", "shape": "C2-C3-C4-C5 68°; C3-C4-C5-O6 17°; C4-C5-O7-C8 -180°; C5-O7-C8-O9 107°; O7-C8-C10-C11 166°", "energy_above_the_lowest_ev": 0.062}
{"conformer": "5", "shape": "C2-C3-C4-C5 -174°; C3-C4-C5-O6 56°; C4-C5-O7-C8 59°; C5-O7-C8-O9 10°; O7-C8-C10-C11 48°", "energy_above_the_lowest_ev": 0.064}